## Enthalpies of isomers, calculated (isolated molecules, 298.15 K, ±1.2 kJ/mol)

### C17H31N3O3S

isomer: enthalpy above the lowest of these (kJ/mol)
COC(=O)CC(=O)N1CC[C@@]2(S)CC[C@H](N)CC[C@@]2(NC(C)C)C1: 10.3
COC(=O)CC(=O)N1CC[C@@]2(S)CC[C@@H](N)CC[C@]2(NC(C)C)C1: 17.9
COC(=O)CC(=O)N1CC[C@@]2(S)CC[C@@H](N)CC[C@@]2(NC(C)C)C1: 5.7
COC(=O)CC(=O)N1CC[C@@]2(S)CC[C@H](N)CC[C@]2(NC(C)C)C1: 0.0

### C10H9FN2

N#CC/C=N/Cc1ccc(F)cc1: 0.0
N#CC/C=N\Cc1ccc(F)cc1: 15.0